Geometry and vibrations, calculated (isolated molecules, Å, at the energy minimum):

C=CCCC(=O)/N=C/[N+](=O)[O-], C6H8N2O3:

19
C=CCCC(=O)/N=C/[N+](=O)[O-] C6H8N2O3
C -1.6322 0.2471 -0.3023
H -1.6206 -1.8317 -1.0027
H -1.3086 2.3019 0.2214
H -2.6679 0.4482 -0.5848
C 1.3984 -0.3806 1.2073
C -1.1123 -0.8836 -1.1384
H 1.8882 -0.8452 0.3584
H -1.6717 -0.0713 0.7423
N 0.7317 0.6721 1.2657
O 1.5298 1.9836 -0.4353
C -0.8378 1.5425 -0.4064
C 0.5878 1.4290 0.0655
N 1.6070 -1.1684 2.4510
H 0.1873 -1.6933 -2.5746
H 0.4370 0.0946 -2.2110
O 2.3410 -2.1389 2.3081
O 1.0584 -0.8145 3.4730
H -0.8071 1.9271 -1.4237
C -0.1084 -0.8188 -2.0137

Vibrational wavenumbers, cm⁻¹: 30, 44, 80, 108, 133, 155, 158, 245, 270, 325, 405, 510, 547, 574, 593, 633, 718, 739, 858, 861, 936, 949, 959, 967, 1000, 1031, 1036, 1119, 1165, 1253, 1254, 1312, 1333, 1362, 1375, 1401, 1458, 1476, 1484, 1625, 1693, 1732, 1792, 3038, 3058, 3072, 3125, 3148, 3157, 3173, 3239
Zero-point energy: 89.6 kcal/mol
Entropy at 298.15 K (vibrations below 60 cm^-1 counted as 60): 442.7 J/(mol K)
Rotational constants (GHz): 1.635, 0.693, 0.620

C=CCCC(=O)/N=C\[N+](=O)[O-], C6H8N2O3:

19
C=CCCC(=O)/N=C\[N+](=O)[O-] C6H8N2O3
C 0.1504 -1.1496 2.8973
H -1.5660 1.2337 -1.1249
H 0.7364 -0.2690 -3.3452
C 0.2967 1.4130 -2.1574
H 1.5264 1.3186 -3.8656
O -2.0991 0.1214 1.1802
H 0.2422 1.8159 0.5339
O -0.1574 -2.2372 0.8562
C 0.8861 0.7893 -3.1755
H -0.7649 -0.2942 -1.4438
N -0.2736 -0.0403 2.5296
H 0.9654 0.2427 0.2666
O 0.3686 -3.4221 2.6097
C 0.0210 0.7866 0.2370
H 0.5864 -1.3720 3.8620
N 0.1110 -2.3774 2.0363
C -0.9075 0.2223 1.2768
H 0.4701 2.4750 -2.0156
C -0.5923 0.7434 -1.1577

Vibrational wavenumbers, cm⁻¹: 25, 43, 60, 84, 134, 154, 160, 241, 308, 324, 409, 485, 499, 583, 616, 646, 714, 776, 808, 856, 924, 926, 941, 956, 998, 1023, 1062, 1114, 1138, 1233, 1290, 1317, 1326, 1329, 1371, 1400, 1461, 1463, 1497, 1623, 1697, 1752, 1806, 3039, 3057, 3090, 3110, 3140, 3148, 3207, 3238
Zero-point energy: 89.5 kcal/mol
Entropy at 298.15 K (vibrations below 60 cm^-1 counted as 60): 447.6 J/(mol K)
Rotational constants (GHz): 1.992, 0.583, 0.505